## Computed effects of one substituent (gas phase, 298.15 K, from a machine-learned potential, ±0.02 eV)

### Bond dissociation enthalpy

{"substituent": "H", "molecule": "CC(=N)OCN(C)C", "product": "C[C]=N + CN(C)C[O]", "bond_dissociation_enthalpy_ev": 4.230}
{"substituent": "allyl", "molecule": "C=CCCC(=N)OCN(C)C", "product": "C=CCC[C]=N + CN(C)C[O]", "bond_dissociation_enthalpy_ev": 4.238}
{"substituent": "dimethylphosphino", "molecule": "CN(C)COC(=N)CP(C)C", "product": "CN(C)C[O] + CP(C)C[C]=N", "bond_dissociation_enthalpy_ev": 4.248}
{"substituent": "difluoromethyl", "molecule": "CN(C)COC(=N)CC(F)F", "product": "CN(C)C[O] + N=[C]CC(F)F", "bond_dissociation_enthalpy_ev": 4.270}
{"substituent": "dimethylamino", "molecule": "CN(C)COC(=N)CN(C)C", "product": "CN(C)C[O] + CN(C)C[C]=N", "bond_dissociation_enthalpy_ev": 4.277}
{"substituent": "nitro", "molecule": "CN(C)COC(=N)C[N+](=O)[O-]", "product": "CN(C)C[O] + N=[C]C[N+](=O)[O-]", "bond_dissociation_enthalpy_ev": 4.290}
{"substituent": "benzyl", "molecule": "CN(C)COC(=N)CCc1ccccc1", "product": "CN(C)C[O] + N=[C]CCc1ccccc1", "bond_dissociation_enthalpy_ev": 4.292}
{"substituent": "mercapto", "molecule": "CN(C)COC(=N)CS", "product": "CN(C)C[O] + N=[C]CS", "bond_dissociation_enthalpy_ev": 4.307}
{"substituent": "2-furyl", "molecule": "CN(C)COC(=N)Cc1ccco1", "product": "CN(C)C[O] + N=[C]Cc1ccco1", "bond_dissociation_enthalpy_ev": 4.319}
{"substituent": "fluoro", "molecule": "CN(C)COC(=N)CF", "product": "CN(C)C[O] + N=[C]CF", "bond_dissociation_enthalpy_ev": 4.319}
{"substituent": "bromo", "molecule": "CN(C)COC(=N)CBr", "product": "CN(C)C[O] + N=[C]CBr", "bond_dissociation_enthalpy_ev": 4.323}

{"substituent": "tert-butyl", "molecule": "CCOC(=O)C(N)C(C)(C)C", "product": "CC[O] + CC(C)(C)C(N)[C]=O", "bond_dissociation_enthalpy_ev": 4.305}
{"substituent": "amino", "molecule": "CCOC(=O)C(N)N", "product": "CC[O] + NC(N)[C]=O", "bond_dissociation_enthalpy_ev": 4.306}
{"substituent": "methoxy", "molecule": "CCOC(=O)C(N)OC", "product": "CC[O] + COC(N)[C]=O", "bond_dissociation_enthalpy_ev": 4.308}
{"substituent": "methyl", "molecule": "CCOC(=O)C(C)N", "product": "CC[O] + CC(N)[C]=O", "bond_dissociation_enthalpy_ev": 4.310}
{"substituent": "vinyl", "molecule": "C=CC(N)C(=O)OCC", "product": "C=CC(N)[C]=O + CC[O]", "bond_dissociation_enthalpy_ev": 4.319}
{"substituent": "ethyl", "molecule": "CCOC(=O)C(N)CC", "product": "CC[O] + CCC(N)[C]=O", "bond_dissociation_enthalpy_ev": 4.319}
{"substituent": "dimethylamino", "molecule": "CCOC(=O)C(N)N(C)C", "product": "CC[O] + CN(C)C(N)[C]=O", "bond_dissociation_enthalpy_ev": 4.322}
{"substituent": "methoxycarbonyl", "molecule": "CCOC(=O)C(N)C(=O)OC", "product": "CC[O] + COC(=O)C(N)[C]=O", "bond_dissociation_enthalpy_ev": 4.327}
{"substituent": "acetamido", "molecule": "CCOC(=O)C(N)NC(C)=O", "product": "CC[O] + CC(=O)NC(N)[C]=O", "bond_dissociation_enthalpy_ev": 4.344}
{"substituent": "ethynyl", "molecule": "C#CC(N)C(=O)OCC", "product": "C#CC(N)[C]=O + CC[O]", "bond_dissociation_enthalpy_ev": 4.347}
{"substituent": "phenyl", "molecule": "CCOC(=O)C(N)c1ccccc1", "product": "CC[O] + NC([C]=O)c1ccccc1", "bond_dissociation_enthalpy_ev": 4.359}
{"substituent": "hydroxymethyl", "molecule": "CCOC(=O)C(N)CO", "product": "CC[O] + NC([C]=O)CO", "bond_dissociation_enthalpy_ev": 4.362}
{"substituent": "formyl", "molecule": "CCOC(=O)C(N)C=O", "product": "CC[O] + NC([C]=O)C=O", "bond_dissociation_enthalpy_ev": 4.376}
{"substituent": "fluoro", "molecule": "CCOC(=O)C(N)F", "product": "CC[O] + NC(F)[C]=O", "bond_dissociation_enthalpy_ev": 4.379}
{"substituent": "methylthio", "molecule": "CCOC(=O)C(N)SC", "product": "CC[O] + CSC(N)[C]=O", "bond_dissociation_enthalpy_ev": 4.384}
{"substituent": "carboxy", "molecule": "CCOC(=O)C(N)C(=O)O", "product": "CC[O] + NC([C]=O)C(=O)O", "bond_dissociation_enthalpy_ev": 4.388}
{"substituent": "mercapto", "molecule": "CCOC(=O)C(N)S", "product": "CC[O] + NC(S)[C]=O", "bond_dissociation_enthalpy_ev": 4.399}
{"substituent": "carbamoyl", "molecule": "CCOC(=O)C(N)C(N)=O", "product": "CC[O] + NC(=O)C(N)[C]=O", "bond_dissociation_enthalpy_ev": 4.407}
{"substituent": "chloro", "molecule": "CCOC(=O)C(N)Cl", "product": "CC[O] + NC(Cl)[C]=O", "bond_dissociation_enthalpy_ev": 4.420}
{"substituent": "nitro", "molecule": "CCOC(=O)C(N)[N+](=O)[O-]", "product": "CC[O] + NC([C]=O)[N+](=O)[O-]", "bond_dissociation_enthalpy_ev": 4.458}

### Proton affinity

{"substituent": "cyano", "molecule": "N#CCC(=O)CBr", "product": "N#CCC(=[OH+])CBr", "proton_affinity_ev": 7.792}
{"substituent": "trifluoromethyl", "molecule": "O=C(CBr)CC(F)(F)F", "product": "[OH+]=C(CBr)CC(F)(F)F", "proton_affinity_ev": 8.001}
{"substituent": "fluoro", "molecule": "O=C(CF)CBr", "product": "[OH+]=C(CF)CBr", "proton_affinity_ev": 8.042}
{"substituent": "nitro", "molecule": "O=C(CBr)C[N+](=O)[O-]", "product": "O=[N+]([O-])CC(=[OH+])CBr", "proton_affinity_ev": 8.047}
{"substituent": "chloro", "molecule": "O=C(CCl)CBr", "product": "[OH+]=C(CCl)CBr", "proton_affinity_ev": 8.137}
{"substituent": "bromo", "molecule": "O=C(CBr)CBr", "product": "[OH+]=C(CBr)CBr", "proton_affinity_ev": 8.164}
{"substituent": "4-nitrophenyl", "molecule": "O=C(CBr)Cc1ccc([N+](=O)[O-])cc1", "product": "O=[N+]([O-])c1ccc(CC(=[OH+])CBr)cc1", "proton_affinity_ev": 8.262}
{"substituent": "methyl", "molecule": "CCC(=O)CBr", "product": "CCC(=[OH+])CBr", "proton_affinity_ev": 8.365}
{"substituent": "mercapto", "molecule": "O=C(CS)CBr", "product": "[OH+]=C(CS)CBr", "proton_affinity_ev": 8.371}
{"substituent": "H", "molecule": "CC(=O)CBr", "product": "CC(=[OH+])CBr", "proton_affinity_ev": 8.376}
{"substituent": "vinyl", "molecule": "C=CCC(=O)CBr", "product": "C=CCC(=[OH+])CBr", "proton_affinity_ev": 8.510}
{"substituent": "ethyl", "molecule": "CCCC(=O)CBr", "product": "CCCC(=[OH+])CBr", "proton_affinity_ev": 8.514}
{"substituent": "isopropyl", "molecule": "CC(C)CC(=O)CBr", "product": "CC(C)CC(=[OH+])CBr", "proton_affinity_ev": 8.569}
{"substituent": "tert-butyl", "molecule": "CC(C)(C)CC(=O)CBr", "product": "CC(C)(C)CC(=[OH+])CBr", "proton_affinity_ev": 8.647}
{"substituent": "methylthio", "molecule": "CSCC(=O)CBr", "product": "CSCC(=[OH+])CBr", "proton_affinity_ev": 8.648}
{"substituent": "aminomethyl", "molecule": "NCCC(=O)CBr", "product": "NCCC(=[OH+])CBr", "proton_affinity_ev": 8.690}
{"substituent": "benzyl", "molecule": "O=C(CBr)CCc1ccccc1", "product": "[OH+]=C(CBr)CCc1ccccc1", "proton_affinity_ev": 8.734}
{"substituent": "4-methoxyphenyl", "molecule": "COc1ccc(CC(=O)CBr)cc1", "product": "COc1ccc(CC(=[OH+])CBr)cc1", "proton_affinity_ev": 8.736}
{"substituent": "hydroxymethyl", "molecule": "O=C(CBr)CCO", "product": "OCCC(=[OH+])CBr", "proton_affinity_ev": 8.766}
{"substituent": "carboxymethyl", "molecule": "O=C(O)CCC(=O)CBr", "product": "O=C(O)CCC(=[OH+])CBr", "proton_affinity_ev": 8.905}